## Conformers (calculated, isolated molecules, atoms numbered as in the SMILES, hydrogens last, ±0.1 kcal/mol)

### N/C=C(/c1cccs1)C1CC1

conformer: shape | energy above the lowest (kcal/mol)
- 1: H12-N1-C2-C3 -20°; C2-C3-C4-C5 162°; C2-C3-C9-C10 62° | 0.00
- 2: H12-N1-C2-C3 -18°; C2-C3-C4-C5 30°; C2-C3-C9-C10 -130° | 0.72
- 3: H12-N1-C2-C3 -154°; C2-C3-C4-C5 39°; C2-C3-C9-C10 -34° | 5.08

### N/C=C(\c1cccs1)C1CC1

- 1: H12-N1-C2-C3 -156°; C2-C3-C4-C5 -28°; C2-C3-C9-C10 40° | 0.00
- 2: H12-N1-C2-C3 152°; C2-C3-C4-C5 127°; C2-C3-C9-C10 36° | 1.71